Computed positions (bohr) and forces (hartree/bohr, ±0.00018), one bond to hydrogen stretched or pressed. Atoms in the order of the SMILES, hydrogens last

molecule              bond    relaxed length (bohr)  length (bohr)  force on H, away from its neighbour (hartree/bohr)  energy above the relaxed shape (hartree)
[SiH3]/C=C\Cc1ccccc1  C7–H19  2.043                  1.798          0.1296                                              0.0140

# [SiH3]/C=C\Cc1ccccc1

Positions:
Si1 -1.271 0.484 6.555
C2 -2.053 2.692 3.935
C3 -0.761 2.929 1.771
C4 1.537 1.433 1.045
C5 1.083 -0.063 -1.341
C6 2.235 0.606 -3.608
C7 1.754 -0.749 -5.812
C8 0.110 -2.795 -5.764
C9 -1.049 -3.480 -3.505
C10 -0.570 -2.118 -1.312
H11 -3.023 0.952 8.672
H12 -1.543 -2.180 5.753
H13 1.346 0.830 7.460
H14 -3.700 3.894 4.164
H15 -1.401 4.268 0.350
H16 2.074 0.159 2.579
H17 3.123 2.718 0.744
H18 3.525 2.194 -3.653
H19 2.557 -0.271 -7.348
H20 -0.265 -3.851 -7.471
H21 -2.327 -5.074 -3.451
H22 -1.486 -2.645 0.441

Forces:
Si1 -0.0002 -0.0003 0.0001
C2 -0.0002 0.0003 -0.0001
C3 0.0000 0.0003 -0.0007
C4 0.0000 -0.0004 0.0008
C5 -0.0003 0.0003 0.0005
C6 -0.0010 -0.0010 0.0011
C7 -0.0559 -0.0333 0.1073
C8 -0.0005 0.0001 0.0024
C9 -0.0004 -0.0003 0.0003
C10 0.0001 -0.0002 -0.0006
H11 0.0002 -0.0001 0.0000
H12 0.0001 0.0000 -0.0001
H13 0.0001 0.0001 0.0000
H14 0.0000 0.0000 0.0001
H15 0.0001 -0.0002 0.0004
H16 0.0000 0.0003 -0.0002
H17 0.0001 0.0001 0.0000
H18 -0.0002 -0.0001 -0.0001
H19 0.0578 0.0344 -0.1108
H20 0.0001 0.0000 -0.0003
H21 0.0000 0.0001 0.0001
H22 0.0001 0.0001 -0.0002